**Computed bond dissociation enthalpies (gas phase, 298.15 K, from a machine-learned potential, ±0.5 kcal/mol)**

NCCS(=O)(=O)NCS

bond	radicals formed	bond dissociation enthalpy (kcal/mol)
N-H	NCCS(=O)(=O)[N]CS + hydrogen atom, [H]	100.8
C-H	NC[CH]S(=O)(=O)NCS + hydrogen atom, [H]	100.1
N-H	[NH]CCS(=O)(=O)NCS + hydrogen atom, [H]	99.9
C-H	N[CH]CS(=O)(=O)NCS + hydrogen atom, [H]	91.4
C-H	NCCS(=O)(=O)N[CH]S + hydrogen atom, [H]	90.6
S-H	NCCS(=O)(=O)NC[S] + hydrogen atom, [H]	87.9
C-N	amino radical, [NH2] + [CH2]CS(=O)(=O)NCS	86.0
C-C	[CH2]N + [CH2]S(=O)(=O)NCS	85.5
C-N	[NH]S(=O)(=O)CCN + [CH2]S	82.4
C-S	[CH2]CN + O=[S](=O)NCS	76.7
N-S	NCC[S](=O)=O + [NH]CS	73.7
C-S	[CH2]NS(=O)(=O)CCN + sulfanyl radical, [SH]	68.5

NCNS(=O)(=O)CBr

bond	radicals formed	bond dissociation enthalpy (kcal/mol)
N-H	NC[N]S(=O)(=O)CBr + hydrogen atom, [H]	104.3
N-H	[NH]CNS(=O)(=O)CBr + hydrogen atom, [H]	102.6
C-H	NCNS(=O)(=O)[CH]Br + hydrogen atom, [H]	98.8
C-H	N[CH]NS(=O)(=O)CBr + hydrogen atom, [H]	90.9
C-N	[CH2]N + [NH]S(=O)(=O)CBr	86.4
C-N	amino radical, [NH2] + [CH2]NS(=O)(=O)CBr	84.0
N-S	[NH]CN + O=[S](=O)CBr	76.4
C-Br	[CH2]S(=O)(=O)NCN + bromine atom, [Br]	69.0
C-S	NCN[S](=O)=O + [CH2]Br	68.6

NCNS(=O)(=O)CC=O

bond	radicals formed	bond dissociation enthalpy (kcal/mol)
N-H	NC[N]S(=O)(=O)CC=O + hydrogen atom, [H]	103.2
N-H	[NH]CNS(=O)(=O)CC=O + hydrogen atom, [H]	100.4
C-H	NCNS(=O)(=O)[CH]C=O + hydrogen atom, [H]	95.5
C-H	N[CH]NS(=O)(=O)CC=O + hydrogen atom, [H]	91.3
C-H	NCNS(=O)(=O)C[C]=O + hydrogen atom, [H]	89.6
C-N	[CH2]N + [NH]S(=O)(=O)CC=O	86.5
C-N	amino radical, [NH2] + [CH2]NS(=O)(=O)CC=O	84.9
C-C	[CH2]S(=O)(=O)NCN + formyl radical, [CH]=O	84.3
N-S	[NH]CN + O=CC[S](=O)=O	76.7
C-S	NCN[S](=O)=O + [CH2]C=O	64.4